## Computed tautomers (isolated molecules, 298.15 K, ±0.7 kcal/mol)

| tautomer A | tautomer B | ΔH (A to B) (kcal/mol) | ΔG (A to B) (kcal/mol) | B at equilibrium (%) |
| --- | --- | --- | --- | --- |
| C=C(O)c1nnc(OC(N)Br)n1C(S)NCC | CCNC(S)n1c(OC(N)Br)nnc1C(C)=O | -14.9 | -15.7 | >99 |